Calculated proton affinities (isolated molecules, 298.15 K, machine-learned potential, ±0.5 kcal/mol)

CC(N)(O)CO:

| ion formed | atom | proton affinity (kcal/mol) |
| --- | --- | --- |
| CC([NH3+])(O)CO | N | 220.3 |

CC(N)(O)Cc1ccccc1:

| ion formed | atom | proton affinity (kcal/mol) |
| --- | --- | --- |
| CC([NH3+])(O)Cc1ccccc1 | N | 222.9 |

CC(N)(O)Cc1ccncc1:

| ion formed | atom | proton affinity (kcal/mol) |
| --- | --- | --- |
| CC(N)(O)Cc1cc[nH+]cc1 | N | 230.5 |
| CC([NH3+])(O)Cc1ccncc1 | N | 216.6 |

CC(N)(O)OC(F)(F)F:

| ion formed | atom | proton affinity (kcal/mol) |
| --- | --- | --- |
| CC([NH3+])(O)OC(F)(F)F | N | 205.9 |

CC(N)(O)Oc1ccccc1:

| ion formed | atom | proton affinity (kcal/mol) |
| --- | --- | --- |
| CC([NH3+])(O)Oc1ccccc1 | N | 218.1 |

CC(N)(O)[N+](=O)[O-]:

| ion formed | atom | proton affinity (kcal/mol) |
| --- | --- | --- |
| CC([NH3+])(O)[N+](=O)[O-] | N | 198.4 |

CC(N)(O)[Si](C)(C)C:

| ion formed | atom | proton affinity (kcal/mol) |
| --- | --- | --- |
| CC([NH3+])(O)[Si](C)(C)C | N | 222.1 |

CC(N)(O)c1ccc(C(F)(F)F)cc1:

| ion formed | atom | proton affinity (kcal/mol) |
| --- | --- | --- |
| CC([NH3+])(O)c1ccc(C(F)(F)F)cc1 | N | 213.9 |

CC(N)(O)c1ccc(N)cc1:

| ion formed | atom | proton affinity (kcal/mol) |
| --- | --- | --- |
| CC([NH3+])(O)c1ccc(N)cc1 | N | 224.3 |
| CC(N)(O)c1ccc([NH3+])cc1 | N | 213.4 |

CC(N)(O)c1ccc([N+](=O)[O-])cc1:

| ion formed | atom | proton affinity (kcal/mol) |
| --- | --- | --- |
| CC([NH3+])(O)c1ccc([N+](=O)[O-])cc1 | N | 210.8 |

CC(N)(O)c1ccco1:

| ion formed | atom | proton affinity (kcal/mol) |
| --- | --- | --- |
| CC([NH3+])(O)c1ccco1 | N | 219.4 |

CC(N)(O)c1cccs1:

| ion formed | atom | proton affinity (kcal/mol) |
| --- | --- | --- |
| CC([NH3+])(O)c1cccs1 | N | 218.0 |